Conformers (computed, gas phase, atoms numbered as in the SMILES, hydrogens last, ±0.4 kJ/mol):

CC(C)[C@@H]1C(=O)NC(=O)[C@H]1[N+](=O)[O-]:

conformer,shape,relative energy (kJ/mol)
1,C1-C2-C4-C5 59°; C8-C10-N11-O12 65°,0.0
2,C1-C2-C4-C5 -73°; C8-C10-N11-O12 -124°,4.4
3,C1-C2-C4-C5 172°; C8-C10-N11-O12 70°,4.5

CC(C)COC(=O)NCC#N:

conformer,shape,relative energy (kJ/mol)
1,C1-C2-C4-O5 178°; C2-C4-O5-C6 -84°; C4-O5-C6-O7 -1°; O5-C6-N8-C9 -167°; C6-N8-C9-C10 85°,0.0
2,C1-C2-C4-O5 58°; C2-C4-O5-C6 83°; C4-O5-C6-O7 2°; O5-C6-N8-C9 -167°; C6-N8-C9-C10 87°,0.2
3,C1-C2-C4-O5 -62°; C2-C4-O5-C6 177°; C4-O5-C6-O7 -1°; O5-C6-N8-C9 168°; C6-N8-C9-C10 -88°,1.2
4,C1-C2-C4-O5 63°; C2-C4-O5-C6 -173°; C4-O5-C6-O7 1°; O5-C6-N8-C9 169°; C6-N8-C9-C10 -86°,1.3
5,C1-C2-C4-O5 63°; C2-C4-O5-C6 180°; C4-O5-C6-O7 1°; O5-C6-N8-C9 -168°; C6-N8-C9-C10 87°,2.6

COc1[nH]ccc1N(C(C)=O)C(C)(C)C:

conformer,shape,relative energy (kJ/mol)
1,C1-O2-C3-N4 154°; C6-C7-N8-C9 96°; C7-N8-C9-C10 7°; C7-N8-C12-C13 107°,0.0
2,C1-O2-C3-N4 -4°; C6-C7-N8-C9 89°; C7-N8-C9-C10 4°; C7-N8-C12-C13 115°,8.9

N=C(CCCO)OCc1ccc([N+](=O)[O-])cc1:

conformer,shape,relative energy (kJ/mol)
1,N1-C2-C3-C4 85°; C2-C3-C4-C5 51°; C3-C4-C5-O6 54°; C4-C5-O6-H25 -74°; N1-C2-O7-C8 -5°,0.0
2,N1-C2-C3-C4 -108°; C2-C3-C4-C5 58°; C3-C4-C5-O6 56°; C4-C5-O6-H25 71°; N1-C2-O7-C8 9°,3.5
3,N1-C2-C3-C4 -91°; C2-C3-C4-C5 -52°; C3-C4-C5-O6 -55°; C4-C5-O6-H25 78°; N1-C2-O7-C8 2°,4.7
4,N1-C2-C3-C4 105°; C2-C3-C4-C5 -59°; C3-C4-C5-O6 -57°; C4-C5-O6-H25 180°; N1-C2-O7-C8 1°,5.5
5,N1-C2-C3-C4 -107°; C2-C3-C4-C5 178°; C3-C4-C5-O6 -61°; C4-C5-O6-H25 -179°; N1-C2-O7-C8 4°,6.6

O=C(/C=C(/O)c1ccc(C(F)(F)F)cc1)CBr:

conformer,shape,relative energy (kJ/mol)
1,O1-C2-C3-C4 3°; C3-C4-O5-H19 -171°; C3-C4-C6-C7 -129°; C8-C9-C10-F11 44°; O1-C2-C16-Br17 -119°,0.0
2,O1-C2-C3-C4 7°; C3-C4-O5-H19 -169°; C3-C4-C6-C7 53°; C8-C9-C10-F11 -74°; O1-C2-C16-Br17 -116°,0.0
3,O1-C2-C3-C4 -3°; C3-C4-O5-H19 -4°; C3-C4-C6-C7 -43°; C8-C9-C10-F11 27°; O1-C2-C16-Br17 123°,0.2
4,O1-C2-C3-C4 0°; C3-C4-O5-H19 -4°; C3-C4-C6-C7 -45°; C8-C9-C10-F11 129°; O1-C2-C16-Br17 121°,0.3
5,O1-C2-C3-C4 161°; C3-C4-O5-H19 -7°; C3-C4-C6-C7 128°; C8-C9-C10-F11 88°; O1-C2-C16-Br17 116°,4.7

O=C(/C=C(\O)c1ccc(C(F)(F)F)cc1)CBr:

conformer,shape,relative energy (kJ/mol)
1,O1-C2-C3-C4 -1°; C3-C4-O5-H19 0°; C3-C4-C6-C7 20°; C8-C9-C10-F11 61°; O1-C2-C16-Br17 129°; hydrogen bond O5-H···O1 1.65 Å,0.0
2,O1-C2-C3-C4 0°; C3-C4-O5-H19 0°; C3-C4-C6-C7 14°; C8-C9-C10-F11 47°; O1-C2-C16-Br17 132°; hydrogen bond O5-H···O1 1.64 Å,0.1
3,O1-C2-C3-C4 0°; C3-C4-O5-H19 0°; C3-C4-C6-C7 -19°; C8-C9-C10-F11 -61°; O1-C2-C16-Br17 -138°; hydrogen bond O5-H···O1 1.64 Å,0.2